## Enthalpies of isomers of C9H9N3O3S2 (calculated, isolated molecules, 298.15 K, from a machine-learned potential, ±0.7 kcal/mol)

isomer,relative enthalpy (kcal/mol)
COc1nsnc1S(=O)(=O)c1ccccc1N,15.0
Cc1cncn1C(=O)c1cc(S(N)(=O)=O)cs1,0.0